Heats of reaction, calculated (isolated molecules, 298.15 K, machine-learned potential, ±4 kJ/mol):

reaction                                                                                                                  type                                                ΔH (kJ/mol)
CC(C)OCCc1ccc(N(C)C)c(OC(F)(F)F)c1Cl + chlorine, ClCl ⇌ CC(C)OCC(Cl)c1ccc(N(C)C)c(OC(F)(F)F)c1Cl + hydrogen chloride, Cl  chlorination of a saturated carbon                  -118
CC(C)OCCc1ccc(N(C)C)c(OC(F)(F)F)c1Cl + chlorine, ClCl ⇌ CC(C)OCCc1c(Cl)cc(N(C)C)c(OC(F)(F)F)c1Cl + hydrogen chloride, Cl  chlorination of the aromatic ring                   -117
CN(C)N1CCOC(C2CC2)C1 + chlorine, ClCl ⇌ CN(C)N1CCOC(C2CC2)C1Cl + hydrogen chloride, Cl                                    chlorination of a saturated carbon                  -141
CN(C)N1CCOC(C2CC2)C1 + hydrogen, [H][H] ⇌ CC(C)C1CN(N(C)C)CCO1                                                            opening of the three-membered ring with hydrogen    -156
CC(C)(C)ONC1C(Cl)CCCC1C(=O)O + methanol, CO ⇌ COC(=O)C1CCCC(Cl)C1NOC(C)(C)C + water, O                                    esterification with methanol                        -23
CC(C)(C)ONC1C(Cl)CCCC1C(=O)O + methylamine, CN ⇌ CNC(=O)C1CCCC(Cl)C1NOC(C)(C)C + water, O                                 condensation of the acid with methylamine           -31
CC(=O)CCN(C)C(=O)CCF + chlorine, ClCl ⇌ CC(=O)CCN(CCl)C(=O)CCF + hydrogen chloride, Cl                                    chlorination of a saturated carbon                  -128
CC(=O)CCN(C)C(=O)CCF + water, O ⇌ CNCCC(C)=O + O=C(O)CCF                                                                  hydrolysis of the C(=O)-N bond                      28
CC(CN)c1ccc(Cl)cc1 + chlorine, ClCl ⇌ CC(Cl)(CN)c1ccc(Cl)cc1 + hydrogen chloride, Cl                                      chlorination of a saturated carbon                  -131
CC(CN)c1ccc(Cl)cc1 + nitric acid, O[N+](=O)[O-] ⇌ CC(CN)c1ccc(Cl)c([N+](=O)[O-])c1 + water, O                             nitration of the aromatic ring with nitric acid     -100
CC(=O)c1cc(C(F)(F)F)nc([N+](=O)[O-])n1 + hydrogen cyanide, C#N ⇌ CC(O)(C#N)c1cc(C(F)(F)F)nc([N+](=O)[O-])n1               addition of hydrogen cyanide to the carbonyl group  -34
CC(=O)c1cc(C(F)(F)F)nc([N+](=O)[O-])n1 + methylamine, CN ⇌ CN=C(C)c1cc(C(F)(F)F)nc([N+](=O)[O-])n1 + water, O             imine formation with methylamine                    -20